## Bonds broken and formed, calculated (gas phase, 298.15 K, bond dissociation enthalpies in kcal/mol, machine-learned potential, ±0.7 kcal/mol)

COC(=O)c1ccc2ccc(NC(C)=O)nc2c1 + ammonia, N → COC(=O)c1ccc2ccc(N)nc2c1 + acetamide, CC(N)=O
Broken: C-N in COC(=O)c1ccc2ccc(NC(C)=O)nc2c1 110.3, N-H in ammonia, N 107.2
Formed: C-N in COC(=O)c1ccc2ccc(N)nc2c1 105.4, N-H in acetamide, CC(N)=O 111.6
ΔH = 217.5 - 217.0 = 0.5 kcal/mol